Conformers, calculated (isolated molecules, atoms numbered as in the SMILES, hydrogens last, from a machine-learned potential, ±0.1 kcal/mol):

COC[C@H]1C=C[C@@H](C(F)(F)F)C=C1:

conformer: shape | energy above the lowest (kcal/mol)
- 1: C1-O2-C3-C4 178°; O2-C3-C4-C5 173°; C6-C7-C8-F9 -57° | 0.00
- 2: C1-O2-C3-C4 -81°; O2-C3-C4-C5 175°; C6-C7-C8-F9 63° | 1.48
- 3: C1-O2-C3-C4 180°; O2-C3-C4-C5 -62°; C6-C7-C8-F9 63° | 1.62
- 4: C1-O2-C3-C4 111°; O2-C3-C4-C5 175°; C6-C7-C8-F9 -177° | 1.92
- 5: C1-O2-C3-C4 78°; O2-C3-C4-C5 -80°; C6-C7-C8-F9 -58° | 2.59

COC[C@H]1C=C[C@H](C)C=C1:

- 1: C1-O2-C3-C4 177°; O2-C3-C4-C5 171° | 0.00
- 2: C1-O2-C3-C4 81°; O2-C3-C4-C5 61° | 1.24
- 3: C1-O2-C3-C4 179°; O2-C3-C4-C5 -63° | 1.29
- 4: C1-O2-C3-C4 72°; O2-C3-C4-C5 -82° | 2.58

COC[C@H]1C=C[C@H](C=O)C=C1:

- 1: C1-O2-C3-C4 175°; O2-C3-C4-C5 173°; C6-C7-C8-O9 118° | 0.00
- 2: C1-O2-C3-C4 179°; O2-C3-C4-C5 173°; C6-C7-C8-O9 7° | 0.78
- 3: C1-O2-C3-C4 179°; O2-C3-C4-C5 -63°; C6-C7-C8-O9 122° | 1.01
- 4: C1-O2-C3-C4 -79°; O2-C3-C4-C5 176°; C6-C7-C8-O9 119° | 1.23
- 5: C1-O2-C3-C4 179°; O2-C3-C4-C5 -63°; C6-C7-C8-O9 5° | 1.87

COC[C@H]1C=C[C@@H](CCO)C=C1:

- 1: C1-O2-C3-C4 -180°; O2-C3-C4-C5 -60°; C6-C7-C8-C9 69°; C7-C8-C9-O10 -69°; C8-C9-O10-H26 85°; hydrogen bond O10-H···O2 1.94 Å | 0.00
- 2: C1-O2-C3-C4 178°; O2-C3-C4-C5 175°; C6-C7-C8-C9 62°; C7-C8-C9-O10 73°; C8-C9-O10-H26 -57° | 2.23
- 3: C1-O2-C3-C4 178°; O2-C3-C4-C5 172°; C6-C7-C8-C9 -174°; C7-C8-C9-O10 58°; C8-C9-O10-H26 180° | 3.74
- 4: C1-O2-C3-C4 177°; O2-C3-C4-C5 172°; C6-C7-C8-C9 -60°; C7-C8-C9-O10 -58°; C8-C9-O10-H26 -179° | 3.78

COC[C@H]1C=C[C@@H](Cc2ccccc2)C=C1:

- 1: C1-O2-C3-C4 -176°; O2-C3-C4-C5 61°; C6-C7-C8-C9 62°; C7-C8-C9-C10 90° | 0.00
- 2: C1-O2-C3-C4 177°; O2-C3-C4-C5 172°; C6-C7-C8-C9 -62°; C7-C8-C9-C10 -77° | 1.55
- 3: C1-O2-C3-C4 178°; O2-C3-C4-C5 172°; C6-C7-C8-C9 -173°; C7-C8-C9-C10 77° | 1.61
- 4: C1-O2-C3-C4 79°; O2-C3-C4-C5 60°; C6-C7-C8-C9 63°; C7-C8-C9-C10 90° | 1.75

COC[C@H]1C=C[C@H](Cc2ccccc2)C=C1:

- 1: C1-O2-C3-C4 -177°; O2-C3-C4-C5 63°; C6-C7-C8-C9 173°; C7-C8-C9-C10 104° | 0.00
- 2: C1-O2-C3-C4 -178°; O2-C3-C4-C5 64°; C6-C7-C8-C9 173°; C7-C8-C9-C10 -74° | 0.02
- 3: C1-O2-C3-C4 177°; O2-C3-C4-C5 172°; C6-C7-C8-C9 172°; C7-C8-C9-C10 101° | 0.07
- 4: C1-O2-C3-C4 -178°; O2-C3-C4-C5 63°; C6-C7-C8-C9 -63°; C7-C8-C9-C10 89° | 0.31
- 5: C1-O2-C3-C4 -179°; O2-C3-C4-C5 -62°; C6-C7-C8-C9 62°; C7-C8-C9-C10 76° | 1.32